Computed conformers (isolated molecules, atoms numbered as in the SMILES, hydrogens last, ±0.4 kJ/mol)

CCN(C(=O)N[C@@H]1C[C@@H](NC)CN1)[C@@H](N)c1cc[nH]c1:

conformer: shape | ΔE (kJ/mol)
1: C1-C2-N3-C4 114°; C2-N3-C4-O5 -10°; N3-C4-N6-C7 169°; C4-N6-C7-C8 177°; C8-C9-N10-C11 -174°; hydrogen bond N6-H···N15 1.97 Å; hydrogen bond N13-H···O5 2.24 Å | 0.0
2: C1-C2-N3-C4 84°; C2-N3-C4-O5 3°; N3-C4-N6-C7 -169°; C4-N6-C7-C8 -82°; C8-C9-N10-C11 -175° | 4.3
3: C1-C2-N3-C4 83°; C2-N3-C4-O5 3°; N3-C4-N6-C7 -170°; C4-N6-C7-C8 -82°; C8-C9-N10-C11 -68° | 6.5
4: C1-C2-N3-C4 -87°; C2-N3-C4-O5 2°; N3-C4-N6-C7 177°; C4-N6-C7-C8 64°; C8-C9-N10-C11 -65°; hydrogen bond N6-H···N15 1.99 Å; hydrogen bond N13-H···O5 2.24 Å | 9.0
5: C1-C2-N3-C4 78°; C2-N3-C4-O5 -180°; N3-C4-N6-C7 168°; C4-N6-C7-C8 -74°; C8-C9-N10-C11 -67° | 12.1

CCN(C(=O)N[C@@H]1C[C@@H](NC)CN1)[C@H](N)c1cc[nH]c1:

1: C1-C2-N3-C4 97°; C2-N3-C4-O5 161°; N3-C4-N6-C7 -170°; C4-N6-C7-C8 -73°; C8-C9-N10-C11 -168° | 0.0
2: C1-C2-N3-C4 96°; C2-N3-C4-O5 163°; N3-C4-N6-C7 -169°; C4-N6-C7-C8 -175°; C8-C9-N10-C11 -175° | 2.4
3: C1-C2-N3-C4 -84°; C2-N3-C4-O5 -4°; N3-C4-N6-C7 169°; C4-N6-C7-C8 -66°; C8-C9-N10-C11 -172° | 3.5
4: C1-C2-N3-C4 -71°; C2-N3-C4-O5 171°; N3-C4-N6-C7 -168°; C4-N6-C7-C8 -67°; C8-C9-N10-C11 -172° | 14.2
5: C1-C2-N3-C4 98°; C2-N3-C4-O5 168°; N3-C4-N6-C7 -171°; C4-N6-C7-C8 -85°; C8-C9-N10-C11 -66°; hydrogen bond N15-H···O5 2.20 Å | 18.5

CCN(C(=O)N[C@@H]1C[C@H](NC)CN1)[C@@H](N)c1cc[nH]c1:

1: C1-C2-N3-C4 -81°; C2-N3-C4-O5 -1°; N3-C4-N6-C7 -168°; C4-N6-C7-C8 -175°; C8-C9-N10-C11 174°; hydrogen bond N6-H···N15 1.99 Å | 0.0
2: C1-C2-N3-C4 98°; C2-N3-C4-O5 161°; N3-C4-N6-C7 -168°; C4-N6-C7-C8 -75°; C8-C9-N10-C11 171° | 3.2
3: C1-C2-N3-C4 -120°; C2-N3-C4-O5 4°; N3-C4-N6-C7 -172°; C4-N6-C7-C8 -73°; C8-C9-N10-C11 67° | 7.4
4: C1-C2-N3-C4 -84°; C2-N3-C4-O5 -176°; N3-C4-N6-C7 169°; C4-N6-C7-C8 -69°; C8-C9-N10-C11 174° | 12.8
5: C1-C2-N3-C4 111°; C2-N3-C4-O5 -10°; N3-C4-N6-C7 168°; C4-N6-C7-C8 -74°; C8-C9-N10-C11 175°; hydrogen bond N6-H···N15 1.99 Å | 13.0